Heats of reaction, calculated (gas phase, 298.15 K, ±3 kJ/mol)

{"reaction": "CS(=O)(=O)OCC(O)CCl + ClCl (chlorine) → O=S(=O)(CCl)OCC(O)CCl + Cl (hydrogen chloride)", "type": "chlorination of a saturated carbon", "reaction_enthalpy_kj_per_mol": -82.3}
{"reaction": "CS(=O)(=O)OCC(O)CN → CS(=O)(=O)OCC=CN + O (water)", "type": "loss of water", "reaction_enthalpy_kj_per_mol": 31.5}
{"reaction": "CSCC(O)CBr + C (methane) → CCSC + OCCBr", "type": "exchange of groups with methane", "reaction_enthalpy_kj_per_mol": 30.9}
{"reaction": "CSCC(O)CC#N + ClCl (chlorine) → N#CCC(O)CSCCl + Cl (hydrogen chloride)", "type": "chlorination of a saturated carbon", "reaction_enthalpy_kj_per_mol": -106.3}